## Calculated reaction enthalpies from bond strengths (gas phase, 298.15 K, bond dissociation enthalpies in kJ/mol, from a machine-learned potential, ±2 kJ/mol)

O=C(O)N1CC(F)CC1=O + chloromethane, CCl -> methane, C + O=C(O)N1CC(F)(Cl)CC1=O; broken H-C in O=C(O)N1CC(F)CC1=O 422, C-Cl in chloromethane, CCl 350; formed H-C in methane, C 438, C-Cl in O=C(O)N1CC(F)(Cl)CC1=O 353; ΔH 772 - 791 = -19 kJ/mol

O=C(O)N1CC(S)CC1=O + chloromethane, CCl -> methane, C + O=C(O)N1CC(S)C(Cl)C1=O; broken H-C in O=C(O)N1CC(S)CC1=O 392, C-Cl in chloromethane, CCl 350; formed H-C in methane, C 438, C-Cl in O=C(O)N1CC(S)C(Cl)C1=O 310; ΔH 742 - 748 = -6 kJ/mol

O=C1CC(Br)CN1C1CC1 + water, O -> O=C1CC(O)CN1C1CC1 + hydrogen bromide, Br; broken C-Br in O=C1CC(Br)CN1C1CC1 288, O-H in water, O 496; formed C-O in O=C1CC(O)CN1C1CC1 393, Br-H in hydrogen bromide, Br 365; ΔH 784 - 758 = 26 kJ/mol

O=C1CC(Br)CN1CO + hydrogen bromide, Br -> OCBr + O=C1CC(Br)CN1; broken C-N in O=C1CC(Br)CN1CO 404, Br-H in hydrogen bromide, Br 365; formed C-Br in OCBr 287, N-H in O=C1CC(Br)CN1 453; ΔH 769 - 740 = 29 kJ/mol

O=C1CC(Br)CN1Cc1ccccc1 + hydrogen bromide, Br -> BrCc1ccccc1 + O=C1CC(Br)CN1; broken C-N in O=C1CC(Br)CN1Cc1ccccc1 352, Br-H in hydrogen bromide, Br 365; formed C-Br in BrCc1ccccc1 245, N-H in O=C1CC(Br)CN1 453; ΔH 717 - 698 = 19 kJ/mol